**Conformers (calculated, gas phase, atoms numbered as in the SMILES, hydrogens last, ±0.1 kcal/mol)**

OCCPCCO:

conformer  shape                                                                                                                    energy above the lowest (kcal/mol)
1          H8-O1-C2-C3 -79°; O1-C2-C3-P4 52°; C2-C3-P4-C5 -115°; C3-P4-C5-C6 77°; P4-C5-C6-O7 -72°; hydrogen bond O7-H···O1 1.90 Å  0.00
2          H8-O1-C2-C3 -77°; O1-C2-C3-P4 77°; C2-C3-P4-C5 -79°; C3-P4-C5-C6 115°; P4-C5-C6-O7 -63°; hydrogen bond O1-H···O7 1.85 Å  0.23
3          H8-O1-C2-C3 -55°; O1-C2-C3-P4 64°; C2-C3-P4-C5 -179°; C3-P4-C5-C6 179°; P4-C5-C6-O7 -65°                                 2.44
4          H8-O1-C2-C3 178°; O1-C2-C3-P4 -62°; C2-C3-P4-C5 177°; C3-P4-C5-C6 177°; P4-C5-C6-O7 -64°                                 2.55
5          H8-O1-C2-C3 55°; O1-C2-C3-P4 -64°; C2-C3-P4-C5 -91°; C3-P4-C5-C6 -69°; P4-C5-C6-O7 177°                                  2.74

CS(=O)(=O)NC(=O)NC1CC1:

conformer  shape                                                                                                      energy above the lowest (kcal/mol)
1          C1-S2-N5-C6 -66°; S2-N5-C6-O7 158°; N5-C6-N8-C9 -174°; C6-N8-C9-C10 -148°; hydrogen bond N8-H···O4 2.04 Å  0.00
2          C1-S2-N5-C6 67°; S2-N5-C6-O7 -155°; N5-C6-N8-C9 178°; C6-N8-C9-C10 -138°; hydrogen bond N8-H···O3 2.01 Å   0.42
3          C1-S2-N5-C6 66°; S2-N5-C6-O7 -15°; N5-C6-N8-C9 -18°; C6-N8-C9-C10 81°                                      2.28
4          C1-S2-N5-C6 66°; S2-N5-C6-O7 -156°; N5-C6-N8-C9 176°; C6-N8-C9-C10 -38°; hydrogen bond N8-H···O3 2.00 Å    2.36

C[C@@]1(COc2nnon2)CCN[C@@H]1O:

conformer  shape                                                                                                      energy above the lowest (kcal/mol)
1          C1-C2-C3-O4 -60°; C2-C3-O4-C5 -175°; C3-O4-C5-N6 178°; N12-C13-O14-H26 32°                                 0.00
2          C1-C2-C3-O4 55°; C2-C3-O4-C5 99°; C3-O4-C5-N6 -180°; N12-C13-O14-H26 28°                                   1.42
3          C1-C2-C3-O4 -59°; C2-C3-O4-C5 -175°; C3-O4-C5-N6 -4°; N12-C13-O14-H26 31°                                  1.61
4          C1-C2-C3-O4 161°; C2-C3-O4-C5 95°; C3-O4-C5-N6 10°; N12-C13-O14-H26 -42°; hydrogen bond O14-H···N6 2.07 Å  1.79
5          C1-C2-C3-O4 61°; C2-C3-O4-C5 179°; C3-O4-C5-N6 1°; N12-C13-O14-H26 30°                                     1.92

C[C@@]1(COc2nnon2)CCN[C@H]1O:

conformer  shape                                                                        energy above the lowest (kcal/mol)
1          C1-C2-C3-O4 -63°; C2-C3-O4-C5 179°; C3-O4-C5-N6 179°; N12-C13-O14-H26 -74°   0.00
2          C1-C2-C3-O4 176°; C2-C3-O4-C5 -177°; C3-O4-C5-N6 179°; N12-C13-O14-H26 -36°  0.09
3          C1-C2-C3-O4 60°; C2-C3-O4-C5 -178°; C3-O4-C5-N6 -180°; N12-C13-O14-H26 60°   1.03
4          C1-C2-C3-O4 -62°; C2-C3-O4-C5 178°; C3-O4-C5-N6 -2°; N12-C13-O14-H26 -35°    1.46

C=C(C=O)CO/C=C\c1ccccc1:

conformer  shape                                                                                       energy above the lowest (kcal/mol)
1          C1-C2-C3-O4 -180°; C1-C2-C5-O6 3°; C2-C5-O6-C7 81°; C5-O6-C7-C8 -157°; C7-C8-C9-C10 -8°     0.00
2          C1-C2-C3-O4 179°; C1-C2-C5-O6 4°; C2-C5-O6-C7 -173°; C5-O6-C7-C8 -176°; C7-C8-C9-C10 9°     0.67
3          C1-C2-C3-O4 176°; C1-C2-C5-O6 87°; C2-C5-O6-C7 78°; C5-O6-C7-C8 -168°; C7-C8-C9-C10 175°    1.93
4          C1-C2-C3-O4 175°; C1-C2-C5-O6 109°; C2-C5-O6-C7 -76°; C5-O6-C7-C8 152°; C7-C8-C9-C10 -180°  2.12

CC(C)(C)N(N)c1ccc2c(c1)CCN([Si](C)(C)CCl)C2:

conformer  shape                                                                                                 energy above the lowest (kcal/mol)
1          C1-C2-N5-N6 180°; C2-N5-N6-H31 150°; C2-N5-C7-C8 -99°; C14-N15-Si16-C17 -31°; N15-Si16-C19-Cl20 178°  0.00
2          C1-C2-N5-N6 63°; C2-N5-N6-H31 -150°; C2-N5-C7-C8 99°; C14-N15-Si16-C17 33°; N15-Si16-C19-Cl20 55°     0.23
3          C1-C2-N5-N6 174°; C2-N5-N6-H31 35°; C2-N5-C7-C8 -94°; C14-N15-Si16-C17 -156°; N15-Si16-C19-Cl20 178°  0.79
4          C1-C2-N5-N6 -173°; C2-N5-N6-H31 -35°; C2-N5-C7-C8 94°; C14-N15-Si16-C17 178°; N15-Si16-C19-Cl20 -57°  1.05
5          C1-C2-N5-N6 55°; C2-N5-N6-H31 -82°; C2-N5-C7-C8 86°; C14-N15-Si16-C17 -57°; N15-Si16-C19-Cl20 57°     1.11